Computed positions (Å) and forces (eV/Å, ±0.009), a distorted molecule. Atoms in the order of the SMILES, hydrogens last

CCC(=O)/C=C\[C@@H](O)[S@](C)=O

Energy above the relaxed shape: 1.109 eV

Positions:
C1 1.012 1.813 3.284
C2 -0.184 1.025 2.690
C3 0.176 0.413 1.348
O4 1.259 0.710 0.737
C5 -0.916 -0.412 0.816
C6 -0.783 -1.148 -0.386
C7 0.458 -1.364 -1.116
O8 0.426 -2.421 -1.867
S9 0.659 0.043 -2.468
C10 -1.041 -0.022 -3.110
O11 1.617 -0.635 -3.388
H12 1.173 2.727 2.674
H13 0.697 2.212 4.214
H14 1.909 1.273 3.336
H15 -0.383 0.269 3.379
H16 -1.112 1.498 2.621
H17 -1.931 -0.431 1.200
H18 -1.637 -1.759 -0.675
H19 1.378 -1.201 -0.561
H20 1.053 -2.353 -2.625
H21 -1.770 0.423 -2.419
H22 -0.992 0.548 -4.088
H23 -1.226 -1.101 -3.322

Forces:
C1 -2.316 2.025 -1.714
C2 3.547 -0.083 -0.456
C3 1.679 1.558 -0.724
O4 -3.326 -1.358 1.715
C5 0.529 -1.678 -3.962
C6 -0.434 0.790 3.360
C7 0.465 3.403 0.101
O8 -0.129 -3.957 -2.082
S9 0.129 1.353 1.354
C10 0.504 -0.634 -1.617
O11 -0.668 -0.474 -0.329
H12 0.204 -0.685 0.133
H13 0.029 0.048 1.204
H14 0.963 -0.875 0.104
H15 -0.361 -1.836 0.999
H16 -1.253 1.453 -0.323
H17 0.391 0.318 0.571
H18 0.175 0.218 -0.253
H19 -0.007 0.068 0.319
H20 -0.132 0.318 0.509
H21 0.463 -0.161 -0.168
H22 -0.209 -0.630 1.157
H23 -0.247 0.821 0.101